Calculated enthalpies of isomers (gas phase, 298.15 K)

**C4H5BN2O4S (±2 kJ/mol)**

| isomer | enthalpy above the lowest of these (kJ/mol) |
| --- | --- |
| O=CN(O)c1cc(B(O)O)ns1 | 152 |
| COC(=O)OB(O)c1cnns1 | 49 |
| COC(=O)OB(O)c1ncsn1 | 0 |

**C9H12ClN3O2 (±1 kJ/mol)**

| isomer | enthalpy above the lowest of these (kJ/mol) |
| --- | --- |
| O=C(Oc1nc[nH]n1)[C@H]1CCC[C@@H](Cl)C1 | 1 |
| O=C(Oc1nc[nH]n1)[C@H]1CCC[C@H](Cl)C1 | 0 |

**C11H15N3O2 (±1.1 kJ/mol)**

| isomer | enthalpy above the lowest of these (kJ/mol) |
| --- | --- |
| O=C(NC1CCCC1)c1[nH]ccc1/C=N\O | 22 |
| O=C(NC1CCCC1)c1[nH]ccc1/C=N/O | 0 |

**C10H11NO3Si (±1 kJ/mol)**

| isomer | enthalpy above the lowest of these (kJ/mol) |
| --- | --- |
| O=C1NC(=O)[C@H](Oc2ccccc2)[C@H]1[SiH3] | 5 |
| O=C1NC(=O)[C@@H](Oc2ccccc2)[C@H]1[SiH3] | 0 |

**C12H9FO2 (±1 kJ/mol)**

| isomer | enthalpy above the lowest of these (kJ/mol) |
| --- | --- |
| Fc1ccc([C@H]2O[C@H]2c2ccco2)cc1 | 6 |
| Fc1ccc([C@H]2O[C@@H]2c2ccco2)cc1 | 0 |

**C5H8O3S (±0.8 kJ/mol)**

| isomer | enthalpy above the lowest of these (kJ/mol) |
| --- | --- |
| CC(=O)/C=C\S(C)(=O)=O | 10 |
| CC(=O)/C=C/S(C)(=O)=O | 0 |